**Conformers, computed (gas phase, atoms numbered as in the SMILES, hydrogens last, machine-learned potential, ±0.4 kJ/mol)**

c1ccc(CCNCc2ccccc2)cc1:

conformer,shape,energy above the lowest (kJ/mol)
1,C3-C4-C5-C6 -75°; C4-C5-C6-N7 -62°; C5-C6-N7-C8 175°; C6-N7-C8-C9 73°; N7-C8-C9-C10 -135°,0.0
2,C3-C4-C5-C6 -78°; C4-C5-C6-N7 -63°; C5-C6-N7-C8 176°; C6-N7-C8-C9 -177°; N7-C8-C9-C10 114°,1.1
3,C3-C4-C5-C6 -99°; C4-C5-C6-N7 58°; C5-C6-N7-C8 65°; C6-N7-C8-C9 -179°; N7-C8-C9-C10 126°,4.0
4,C3-C4-C5-C6 -85°; C4-C5-C6-N7 180°; C5-C6-N7-C8 179°; C6-N7-C8-C9 73°; N7-C8-C9-C10 -128°,4.5
5,C3-C4-C5-C6 99°; C4-C5-C6-N7 179°; C5-C6-N7-C8 179°; C6-N7-C8-C9 -177°; N7-C8-C9-C10 -43°,5.4

CC(=O)[C@H](F)CS(C)(=O)=O:

conformer,shape,energy above the lowest (kJ/mol)
1,C1-C2-C4-F5 -3°; C2-C4-C6-S7 67°; C4-C6-S7-C8 80°,0.0
2,C1-C2-C4-F5 -18°; C2-C4-C6-S7 -165°; C4-C6-S7-C8 -74°,0.8
3,C1-C2-C4-F5 -12°; C2-C4-C6-S7 51°; C4-C6-S7-C8 -106°,3.0
4,C1-C2-C4-F5 -65°; C2-C4-C6-S7 -76°; C4-C6-S7-C8 108°,6.3
5,C1-C2-C4-F5 -10°; C2-C4-C6-S7 69°; C4-C6-S7-C8 -147°,6.4